A relaxed molecule, calculated positions (pm). Atoms in the order of the SMILES, hydrogens last

atom	x (pm)	y (pm)	z (pm)
C1	229.2	59.2	215.3
C2	161.8	74.7	82.7
O3	212.3	53.7	-24.9
O4	34.1	115.3	96.9
C5	-35.6	133.6	-27.3
N6	-60.5	10.3	-94.1
C7	-177.6	-55.7	-78.0
O8	-272.1	-13.4	-14.5
C9	-192.6	-190.4	-146.6
Cl10	-47.7	-251.8	-229.8
H11	173.5	-11.6	276.2
H12	330.8	24.5	200.6
H13	229.0	154.7	267.6
H14	-130.4	178.3	-0.2
H15	23.5	198.5	-91.1
H16	15.6	-34.5	-142.4
H17	-220.9	-263.0	-71.1
H18	-272.2	-182.4	-219.9

Bonds of each atom but hydrogen, with their lengths:
C1: C2 149.6, H11 108.7, H12 108.4, H13 108.9
C2: C1 149.6, O3 120.7, O4 134.7
O3: C2 120.7
O4: C2 134.7, C5 143.6
C5: O4 143.6, N6 142.4, H14 108.3, H15 108.5
N6: C5 142.4, C7 135.4, H16 100.7
C7: N6 135.4, O8 121.5, C9 151.9
O8: C7 121.5
C9: C7 151.9, Cl10 178.0, H17 108.5, H18 108.5
Cl10: C9 178.0

Double bonds: C2=O3, C7=O8

SMILES: CC(=O)OCNC(=O)CCl